Calculated vibrations (gas phase, harmonic):

**O=S(=O)(N[C@@]12CCCO[C@@H]1CC[C@@H]1[C@H](S)N[C@H]12)[C@@H]1CC[C@@H]1O, C14H24N2O4S2**

Harmonic vibrations (cm^-1): 30, 40, 53, 63, 97, 106, 130, 135, 143, 161, 175, 195, 206, 218, 231, 238, 273, 290, 328, 360, 372, 384, 392, 406, 425, 444, 476, 490, 498, 504, 554, 571, 584, 618, 627, 648, 682, 688, 708, 725, 760, 798, 815, 849, 859, 886, 897, 902, 916, 932, 946, 951, 970, 972, 998, 1010, 1020, 1024, 1034, 1054, 1062, 1082, 1092, 1096, 1115, 1131, 1144, 1157, 1164, 1168, 1170, 1186, 1194, 1209, 1231, 1233, 1238, 1252, 1255, 1262, 1266, 1273, 1274, 1283, 1307, 1320, 1333, 1335, 1348, 1354, 1363, 1367, 1371, 1386, 1395, 1403, 1410, 1413, 1427, 1447, 1456, 1476, 1480, 1488, 1501, 1507, 1512, 1526, 2704, 3004, 3017, 3028, 3042, 3042, 3052, 3063, 3069, 3075, 3085, 3086, 3090, 3096, 3106, 3108, 3108, 3116, 3130, 3133, 3151, 3508, 3532, 3773
Zero-point energy: 243.7 kcal/mol
Entropy at 298.15 K (vibrations below 60 cm^-1 counted as 60): 619.6 J/(mol K)
Rotational constants (GHz): 0.401, 0.175, 0.150

**O=S(=O)(N[C@@]12CCCO[C@@H]1CC[C@@H]1[C@H](S)N[C@H]12)[C@@H]1CC[C@H]1O, C14H24N2O4S2**

Harmonic vibrations (cm^-1): 39, 57, 59, 74, 90, 121, 135, 138, 140, 160, 181, 200, 204, 213, 225, 276, 279, 311, 331, 343, 356, 373, 392, 414, 430, 452, 459, 473, 508, 539, 551, 557, 590, 617, 636, 658, 675, 715, 728, 769, 794, 806, 836, 849, 874, 892, 904, 910, 920, 932, 948, 960, 974, 987, 998, 1008, 1021, 1024, 1036, 1043, 1067, 1077, 1080, 1098, 1114, 1136, 1150, 1154, 1166, 1169, 1185, 1196, 1206, 1211, 1224, 1226, 1241, 1252, 1261, 1265, 1271, 1275, 1281, 1284, 1317, 1319, 1324, 1329, 1336, 1354, 1363, 1368, 1385, 1387, 1392, 1406, 1414, 1430, 1435, 1464, 1476, 1490, 1491, 1495, 1500, 1513, 1514, 1517, 2705, 3006, 3010, 3032, 3033, 3046, 3049, 3050, 3058, 3067, 3079, 3080, 3094, 3094, 3095, 3104, 3113, 3115, 3117, 3143, 3160, 3505, 3527, 3612
Zero-point energy: 244.0 kcal/mol
Entropy at 298.15 K (vibrations below 60 cm^-1 counted as 60): 614.7 J/(mol K)
Rotational constants (GHz): 0.295, 0.244, 0.168

**O=S(=O)(N[C@@]12CCCO[C@H]1CC[C@@H]1[C@H]2N[C@@H]1S)[C@@H]1CC[C@@H]1O, C14H24N2O4S2**

Harmonic vibrations (cm^-1): 20, 49, 57, 65, 86, 105, 121, 133, 150, 169, 194, 206, 227, 242, 253, 264, 279, 284, 295, 319, 352, 379, 388, 403, 421, 438, 464, 480, 501, 527, 544, 559, 587, 599, 616, 634, 680, 697, 739, 745, 768, 775, 836, 868, 871, 878, 899, 919, 931, 940, 948, 958, 970, 981, 1002, 1011, 1013, 1022, 1035, 1058, 1068, 1074, 1086, 1101, 1109, 1134, 1136, 1155, 1165, 1169, 1178, 1190, 1199, 1205, 1215, 1220, 1245, 1249, 1260, 1265, 1268, 1277, 1284, 1299, 1314, 1321, 1325, 1345, 1348, 1352, 1360, 1366, 1377, 1379, 1382, 1390, 1408, 1410, 1417, 1428, 1446, 1479, 1494, 1495, 1499, 1500, 1508, 1512, 2697, 2952, 2987, 3016, 3018, 3024, 3027, 3038, 3052, 3054, 3082, 3084, 3088, 3096, 3099, 3102, 3109, 3114, 3127, 3145, 3158, 3524, 3537, 3846
Zero-point energy: 243.5 kcal/mol
Entropy at 298.15 K (vibrations below 60 cm^-1 counted as 60): 617.6 J/(mol K)
Rotational constants (GHz): 0.313, 0.234, 0.173

**Cc1ccc2c(C(C)(C)C)c[nH]c2c1, C13H17N**

Harmonic vibrations (cm^-1): 62, 71, 84, 142, 161, 217, 231, 254, 278, 293, 303, 308, 335, 336, 379, 394, 434, 475, 480, 521, 580, 610, 634, 654, 764, 774, 805, 811, 818, 849, 860, 944, 949, 956, 960, 965, 1024, 1033, 1053, 1058, 1063, 1116, 1158, 1175, 1215, 1246, 1249, 1276, 1301, 1330, 1359, 1374, 1398, 1398, 1417, 1425, 1428, 1485, 1489, 1491, 1492, 1495, 1503, 1508, 1510, 1525, 1546, 1592, 1615, 1676, 3026, 3028, 3032, 3035, 3099, 3102, 3102, 3105, 3108, 3119, 3122, 3122, 3170, 3171, 3197, 3263, 3694
Zero-point energy: 169.0 kcal/mol
Entropy at 298.15 K (vibrations below 60 cm^-1 counted as 60): 477.6 J/(mol K)
Rotational constants (GHz): 1.515, 0.440, 0.369

**CN[C@@]1(CO)CCCN1, C6H14N2O**

Harmonic vibrations (cm^-1): 60, 103, 150, 196, 226, 276, 295, 384, 395, 438, 521, 569, 587, 648, 756, 802, 837, 883, 909, 941, 946, 1010, 1016, 1071, 1095, 1103, 1117, 1152, 1169, 1179, 1198, 1233, 1260, 1268, 1314, 1324, 1341, 1350, 1374, 1436, 1444, 1464, 1480, 1490, 1504, 1505, 1520, 1530, 1533, 2968, 2997, 3002, 3048, 3067, 3080, 3085, 3097, 3109, 3125, 3128, 3533, 3549, 3700
Zero-point energy: 131.4 kcal/mol
Entropy at 298.15 K (vibrations below 60 cm^-1 counted as 60): 393.0 J/(mol K)
Rotational constants (GHz): 2.319, 1.397, 1.097